**Conformers of COCC(=O)CBr, calculated (isolated molecules, atoms numbered as in the SMILES, hydrogens last, machine-learned potential, ±0.1 kcal/mol)**

conformer	shape	energy above the lowest (kcal/mol)
1	C1-O2-C3-C4 172°; O2-C3-C4-O5 154°; C3-C4-C6-Br7 -68°	0.00
2	C1-O2-C3-C4 -73°; O2-C3-C4-O5 144°; C3-C4-C6-Br7 -72°	0.99
3	C1-O2-C3-C4 -179°; O2-C3-C4-O5 -169°; C3-C4-C6-Br7 179°	1.13
4	C1-O2-C3-C4 -74°; O2-C3-C4-O5 -6°; C3-C4-C6-Br7 -79°	1.39
5	C1-O2-C3-C4 75°; O2-C3-C4-O5 -6°; C3-C4-C6-Br7 -75°	1.83